## Conformers (computed, isolated molecules, atoms numbered as in the SMILES, hydrogens last, machine-learned potential, ±0.4 kJ/mol)

### CC(=O)O[C@H]1C[C@@H](C=O)CO1

conformer	shape	ΔE (kJ/mol)
1	C1-C2-O4-C5 -174°; C2-O4-C5-C6 78°; C6-C7-C8-O9 -17°	0.00
2	C1-C2-O4-C5 175°; C2-O4-C5-C6 160°; C6-C7-C8-O9 -125°	2.80
3	C1-C2-O4-C5 175°; C2-O4-C5-C6 161°; C6-C7-C8-O9 -90°	4.72
4	C1-C2-O4-C5 -178°; C2-O4-C5-C6 -57°; C6-C7-C8-O9 -126°	7.85

### C=C[C@H](OC/C=C/OC)c1ccc(C)cc1

conformer	shape	ΔE (kJ/mol)
1	C1-C2-C3-O4 1°; C2-C3-O4-C5 176°; C3-O4-C5-C6 -65°; O4-C5-C6-C7 118°; C6-C7-O8-C9 0°	0.00
2	C1-C2-C3-O4 -122°; C2-C3-O4-C5 70°; C3-O4-C5-C6 69°; O4-C5-C6-C7 -118°; C6-C7-O8-C9 -1°	2.88
3	C1-C2-C3-O4 2°; C2-C3-O4-C5 171°; C3-O4-C5-C6 -175°; O4-C5-C6-C7 -115°; C6-C7-O8-C9 -1°	3.55
4	C1-C2-C3-O4 8°; C2-C3-O4-C5 84°; C3-O4-C5-C6 75°; O4-C5-C6-C7 -117°; C6-C7-O8-C9 0°	7.20
5	C1-C2-C3-O4 -1°; C2-C3-O4-C5 168°; C3-O4-C5-C6 174°; O4-C5-C6-C7 -2°; C6-C7-O8-C9 0°	8.43

### C=C[C@H](OC/C=C\OC)c1ccc(C)cc1

conformer	shape	ΔE (kJ/mol)
1	C1-C2-C3-O4 -1°; C2-C3-O4-C5 168°; C3-O4-C5-C6 -72°; O4-C5-C6-C7 114°; C6-C7-O8-C9 -172°	0.00
2	C1-C2-C3-O4 -115°; C2-C3-O4-C5 77°; C3-O4-C5-C6 74°; O4-C5-C6-C7 -114°; C6-C7-O8-C9 -180°	1.31
3	C1-C2-C3-O4 135°; C2-C3-O4-C5 159°; C3-O4-C5-C6 82°; O4-C5-C6-C7 -114°; C6-C7-O8-C9 169°	3.16
4	C1-C2-C3-O4 2°; C2-C3-O4-C5 171°; C3-O4-C5-C6 -176°; O4-C5-C6-C7 -133°; C6-C7-O8-C9 161°	3.33
5	C1-C2-C3-O4 -125°; C2-C3-O4-C5 170°; C3-O4-C5-C6 -177°; O4-C5-C6-C7 -136°; C6-C7-O8-C9 165°	5.16

### C=C[C@H](N)Cc1ccccc1

conformer	shape	ΔE (kJ/mol)
1	C1-C2-C3-N4 -125°; C2-C3-N4-H16 63°; C2-C3-C5-C6 -179°; C3-C5-C6-C7 -98°	0.00
2	C1-C2-C3-N4 8°; C2-C3-N4-H16 63°; C2-C3-C5-C6 -175°; C3-C5-C6-C7 -99°	1.16
3	C1-C2-C3-N4 -120°; C2-C3-N4-H16 54°; C2-C3-C5-C6 64°; C3-C5-C6-C7 -91°	2.90
4	C1-C2-C3-N4 4°; C2-C3-N4-H16 56°; C2-C3-C5-C6 69°; C3-C5-C6-C7 -88°	3.51
5	C1-C2-C3-N4 -5°; C2-C3-N4-H16 -64°; C2-C3-C5-C6 -175°; C3-C5-C6-C7 -102°	4.00

### O=C(O)c1ncc(/N=N/c2cccnc2)nn1

conformer	shape	ΔE (kJ/mol)
1	O1-C2-O3-H18 180°; O1-C2-C4-N5 1°; C6-C7-N8-N9 -19°; N8-N9-C10-C11 1°; hydrogen bond O3-H···N17 2.00 Å	0.00
2	O1-C2-O3-H18 180°; O1-C2-C4-N5 1°; C6-C7-N8-N9 -1°; N8-N9-C10-C11 -179°; hydrogen bond O3-H···N17 2.00 Å	4.24
3	O1-C2-O3-H18 180°; O1-C2-C4-N5 -179°; C6-C7-N8-N9 -4°; N8-N9-C10-C11 0°; hydrogen bond O3-H···N5 2.01 Å	7.56
4	O1-C2-O3-H18 0°; O1-C2-C4-N5 -1°; C6-C7-N8-N9 4°; N8-N9-C10-C11 -1°	10.17
5	O1-C2-O3-H18 0°; O1-C2-C4-N5 0°; C6-C7-N8-N9 -5°; N8-N9-C10-C11 -176°	14.46

### Nc1ccc(COC(=O)/C=C\C=O)cc1

conformer	shape	ΔE (kJ/mol)
1	H16-N1-C2-C3 26°; C4-C5-C6-O7 -99°; C5-C6-O7-C8 83°; C6-O7-C8-O9 3°; O7-C8-C10-C11 175°	0.00
2	H16-N1-C2-C3 -27°; C4-C5-C6-O7 81°; C5-C6-O7-C8 84°; C6-O7-C8-O9 3°; O7-C8-C10-C11 -174°	0.09
3	H16-N1-C2-C3 -26°; C4-C5-C6-O7 -82°; C5-C6-O7-C8 -84°; C6-O7-C8-O9 -3°; O7-C8-C10-C11 -179°	0.19
4	H16-N1-C2-C3 -26°; C4-C5-C6-O7 89°; C5-C6-O7-C8 -180°; C6-O7-C8-O9 0°; O7-C8-C10-C11 -180°	2.80
5	H16-N1-C2-C3 157°; C4-C5-C6-O7 -83°; C5-C6-O7-C8 -86°; C6-O7-C8-O9 -7°; O7-C8-C10-C11 -42°	3.87